Computed geometry and vibrations (isolated molecules, Å, at the energy minimum)

**N[C@@H]1CN[C@@H](C(=O)OCS(=O)(=O)N[C@H]2CC[C@@H](OC(F)(F)F)N2)O1, C10H17F3N4O6S**

Harmonic vibrations (cm^-1): 7, 18, 24, 28, 35, 37, 48, 64, 80, 104, 120, 142, 149, 184, 196, 244, 257, 281, 283, 302, 327, 344, 345, 358, 385, 403, 431, 458, 469, 481, 495, 509, 524, 545, 600, 610, 628, 644, 646, 679, 682, 742, 747, 778, 782, 831, 869, 870, 879, 893, 927, 934, 943, 965, 973, 987, 992, 994, 1007, 1023, 1064, 1068, 1085, 1093, 1132, 1147, 1166, 1173, 1183, 1189, 1206, 1223, 1240, 1247, 1264, 1280, 1291, 1294, 1318, 1322, 1332, 1346, 1352, 1357, 1361, 1372, 1380, 1412, 1413, 1440, 1455, 1458, 1469, 1487, 1491, 1501, 1503, 1510, 1672, 1811, 3046, 3050, 3059, 3059, 3067, 3078, 3102, 3107, 3145, 3147, 3150, 3179, 3502, 3518, 3573, 3611, 3627
Zero-point energy: 828.0 kJ/mol
Entropy at 298.15 K (vibrations below 60 cm^-1 counted as 60): 678.9 J/(mol K)
Rotational constants (GHz): 0.294, 0.117, 0.095

41
N[C@@H]1CN[C@@H](C(=O)OCS(=O)(=O)N[C@H]2CC[C@@H](OC(F)(F)F)N2)O1 C10H17F3N4O6S
H -2.07 -3.02 0.34
S -0.33 1.36 -2.77
N 0.24 2.93 0.10
C -0.86 -2.87 -1.23
C 0.43 3.19 1.48
H 0.37 1.78 3.13
O -0.96 2.65 -2.74
C -0.03 0.87 1.16
O 1.88 3.27 1.73
H 0.74 -3.01 1.35
C -0.15 1.98 2.20
C -1.54 -1.54 -1.50
H -1.43 1.67 -0.28
F 1.66 3.91 3.85
H 1.82 -4.80 -0.68
H 0.01 4.14 1.79
H -1.93 0.26 -4.10
O 0.71 1.05 -3.69
N 1.84 -4.31 0.21
H -2.52 0.51 -2.42
H 0.99 0.50 1.11
F 1.96 5.40 2.34
F 3.56 4.05 2.83
C 0.65 -3.55 0.41
H -1.20 2.18 2.42
N -1.62 -3.66 -0.31
C 2.25 4.13 2.66
C -0.60 -4.44 0.37
N 0.19 0.94 -1.29
H -0.38 -5.34 -0.21
O -1.27 -1.11 -2.75
H 2.66 -3.72 0.22
C -0.35 1.62 -0.13
H -0.70 0.04 1.32
H 1.18 0.74 -1.28
H -0.93 -4.75 1.36
C -1.68 0.21 -3.04
H -0.09 3.67 -0.49
H -0.69 -3.41 -2.16
O 0.40 -2.56 -0.62
O -2.22 -0.96 -0.70

**CN(C)[C@@H]1CCC[C@@H](NC(=O)c2nnns2)[C@@H]1/C=C/S(N)(=O)=O, C12H20N6O3S2**

Harmonic vibrations (cm^-1): 14, 25, 29, 33, 48, 62, 69, 87, 105, 107, 133, 158, 188, 200, 211, 229, 231, 241, 259, 269, 328, 346, 351, 364, 382, 412, 419, 439, 458, 463, 496, 500, 520, 524, 551, 575, 577, 624, 638, 644, 663, 680, 759, 768, 782, 820, 831, 834, 872, 879, 910, 918, 937, 946, 973, 1032, 1033, 1047, 1058, 1068, 1076, 1093, 1094, 1119, 1123, 1128, 1152, 1176, 1182, 1191, 1194, 1227, 1244, 1256, 1258, 1273, 1292, 1299, 1310, 1322, 1335, 1340, 1364, 1374, 1376, 1397, 1401, 1409, 1413, 1444, 1459, 1478, 1489, 1494, 1498, 1501, 1512, 1517, 1532, 1575, 1590, 1683, 1737, 2908, 2943, 2951, 3004, 3012, 3044, 3051, 3082, 3093, 3096, 3099, 3105, 3109, 3139, 3142, 3174, 3188, 3534, 3586, 3648
Zero-point energy: 902.9 kJ/mol
Entropy at 298.15 K (vibrations below 60 cm^-1 counted as 60): 672.4 J/(mol K)
Rotational constants (GHz): 0.244, 0.163, 0.113

43
CN(C)[C@@H]1CCC[C@@H](NC(=O)c2nnns2)[C@@H]1/C=C/S(N)(=O)=O C12H20N6O3S2
H -1.64 -1.89 -0.20
H 0.48 -0.33 -2.03
H -0.45 -0.74 -3.45
N 4.65 3.88 2.40
H -3.06 1.55 -0.87
H -1.86 1.78 1.91
C -0.37 -0.90 -2.38
H 2.80 -3.89 -1.24
H -3.67 -0.50 -2.17
O 2.02 2.10 -0.75
C 2.77 2.89 1.34
H -2.60 -0.79 -3.53
H -2.85 -2.07 -2.33
H 2.92 -4.82 0.15
O 3.22 -3.12 1.89
C -3.02 1.27 0.18
N 2.55 3.16 2.60
H 0.50 -2.63 1.41
H 1.59 -0.28 -0.25
C -1.67 -0.79 -0.32
C -1.81 1.93 0.83
C 1.76 2.27 0.43
N 2.50 -4.01 -0.29
N 0.61 1.94 1.04
C 1.16 -2.01 0.82
H -2.98 -0.54 1.35
O 3.53 -1.73 -0.16
S 2.77 -2.66 0.61
C -0.51 -0.19 0.51
N 3.64 3.72 3.18
H -3.84 -0.71 -0.15
C -2.96 -0.25 0.30
N -1.60 -0.45 -1.74
H -0.79 -0.39 1.55
H -0.18 -1.97 -2.21
C -0.50 1.33 0.33
C -2.74 -0.99 -2.47
H -3.93 1.65 0.65
H -1.81 3.00 0.65
H 0.55 2.13 2.03
H -0.36 1.56 -0.73
C 0.84 -0.82 0.31
S 4.33 3.33 0.85

**CN(C)[C@@H]1CCC[C@@H](NC(=O)c2nnns2)[C@H]1/C=C\S(N)(=O)=O, C12H20N6O3S2**

Harmonic vibrations (cm^-1): 27, 30, 38, 54, 62, 68, 85, 98, 114, 130, 142, 173, 198, 210, 234, 245, 250, 256, 268, 282, 293, 328, 358, 366, 408, 423, 437, 454, 468, 480, 489, 508, 526, 537, 541, 586, 621, 630, 653, 658, 664, 703, 731, 758, 767, 797, 822, 833, 861, 892, 898, 912, 932, 942, 977, 982, 1021, 1051, 1058, 1068, 1074, 1091, 1101, 1115, 1124, 1125, 1138, 1183, 1188, 1193, 1198, 1222, 1235, 1257, 1263, 1275, 1306, 1316, 1317, 1323, 1340, 1366, 1373, 1380, 1388, 1399, 1402, 1417, 1424, 1448, 1460, 1475, 1485, 1490, 1496, 1506, 1509, 1514, 1527, 1584, 1616, 1671, 1727, 2957, 2965, 2976, 3011, 3034, 3042, 3069, 3081, 3083, 3088, 3089, 3094, 3116, 3130, 3140, 3153, 3185, 3451, 3589, 3617
Zero-point energy: 905.0 kJ/mol
Entropy at 298.15 K (vibrations below 60 cm^-1 counted as 60): 660.0 J/(mol K)
Rotational constants (GHz): 0.261, 0.166, 0.121

43
CN(C)[C@@H]1CCC[C@@H](NC(=O)c2nnns2)[C@H]1/C=C\S(N)(=O)=O C12H20N6O3S2
H 0.55 1.82 2.31
H 3.67 -2.30 -1.66
H 3.33 1.16 -0.13
H -0.22 -1.72 -1.05
H -1.96 -2.98 -0.07
H 3.23 -2.96 0.58
N -3.79 2.30 -4.27
O -3.29 0.81 -0.09
H -0.53 1.68 -1.31
C -2.77 1.67 -2.22
C 1.59 -0.12 -0.20
H -4.29 -2.04 1.58
H 3.69 -1.38 1.23
N -3.61 -1.38 1.92
H -1.37 0.75 1.37
C -1.48 -2.20 0.51
H 2.87 -0.88 -2.34
H 4.17 -0.68 -1.15
C 0.31 2.08 1.28
N 2.30 -1.39 -0.40
C 2.41 1.01 0.43
N -1.91 2.09 -3.10
C -2.41 1.22 -0.84
S -4.35 1.71 -2.81
O -2.38 -3.37 2.61
H 1.30 0.20 -1.21
C 1.60 2.30 0.49
C -0.49 -1.47 -0.03
H 2.18 3.09 0.95
C 3.31 -1.30 -1.43
O -1.35 -1.12 2.86
N -2.52 2.44 -4.26
H 2.09 -2.07 1.58
C 0.30 -0.36 0.60
H 2.70 0.72 1.45
S -2.14 -2.06 2.12
H 1.37 2.63 -0.53
C -0.53 0.94 0.71
C 2.85 -1.97 0.81
H -3.58 -0.52 1.37
H 0.55 -0.62 1.62
H -0.30 2.99 1.30
N -1.11 1.31 -0.57